# Computed enthalpies of isomers (gas phase, 298.15 K)

## C16H24N3O3P (±4 kJ/mol)

{"isomer": "C[P@@](CC(=O)O[C@@]12CCC[C@@H]1CCCNCO2)c1ccncn1", "delta_h_relative_to_the_lowest_isomer_listed_kj_per_mol": 21.9}
{"isomer": "COC(=O)C(=O)[C@@H]1CC[C@@H](P(C)C)C[C@H]1N(C)c1ccncn1", "delta_h_relative_to_the_lowest_isomer_listed_kj_per_mol": 0.0}

## C12H17N (±1 kJ/mol)

{"isomer": "Cc1cccc(/C=C\\CN(C)C)c1", "delta_h_relative_to_the_lowest_isomer_listed_kj_per_mol": 7.9}
{"isomer": "Cc1cccc(/C=C/CN(C)C)c1", "delta_h_relative_to_the_lowest_isomer_listed_kj_per_mol": 0.0}

## C9H8ClN9O2 (±1.3 kJ/mol)

{"isomer": "NN(/C=N\\O)CC(=O)n1ncnc1C#Cc1nn[nH]c1Cl", "delta_h_relative_to_the_lowest_isomer_listed_kj_per_mol": 7.0}
{"isomer": "NN(/C=N/O)CC(=O)n1ncnc1C#Cc1nn[nH]c1Cl", "delta_h_relative_to_the_lowest_isomer_listed_kj_per_mol": 0.0}